Calculated positions (Å) and forces (eV/Å, ±0.009), one bond to hydrogen stretched or pressed. Atoms in the order of the SMILES, hydrogens last

molecule	bond	relaxed length (Å)	length (Å)	force on H, away from its neighbour (eV/Å)	energy above the relaxed shape (eV)
COc1ccc(C[SiH2]OC(C)=O)cc1	C14–H28	1.078	1.403	-4.865	1.061

# COc1ccc(C[SiH2]OC(C)=O)cc1

atom	x (Å)	y (Å)	z (Å)	Fx (eV/Å)	Fy (eV/Å)	Fz (eV/Å)
C1	3.660	0.001	2.565	0.096	-0.038	0.040
O2	3.304	0.224	1.216	-0.015	0.007	-0.014
C3	1.996	0.513	0.967	0.224	-0.096	0.411
C4	1.665	0.733	-0.370	-0.115	0.033	-0.045
C5	0.361	1.034	-0.725	0.019	0.007	-0.002
C6	-0.649	1.125	0.240	0.062	0.003	-0.102
C7	-2.075	1.391	-0.163	-0.021	-0.011	0.018
Si8	-3.030	-0.206	-0.320	-0.003	0.009	0.014
O9	-2.094	-1.405	-1.044	-0.004	0.006	-0.010
C10	-1.626	-1.179	-2.282	0.026	-0.051	0.026
C11	-0.688	-2.246	-2.748	-0.022	-0.002	0.003
O12	-1.937	-0.196	-2.911	-0.010	0.035	-0.024
C13	-0.301	0.904	1.566	0.021	-0.049	0.424
C14	1.008	0.602	1.942	0.743	-0.589	3.990
H15	3.120	-0.852	2.981	0.031	0.034	-0.010
H16	3.466	0.885	3.177	0.021	-0.032	-0.015
H17	4.724	-0.211	2.563	0.003	0.007	-0.032
H18	2.447	0.672	-1.115	-0.002	-0.005	0.043
H19	0.119	1.206	-1.766	-0.001	-0.003	0.006
H20	-2.579	2.007	0.587	0.008	0.000	-0.008
H21	-2.116	1.925	-1.111	0.010	-0.007	0.009
H22	-3.287	-0.776	1.013	0.001	-0.004	0.001
H23	-4.296	-0.041	-1.053	0.000	0.003	-0.002
H24	0.196	-2.227	-2.112	0.012	-0.001	0.002
H25	-0.409	-2.069	-3.780	-0.001	0.002	-0.001
H26	-1.153	-3.223	-2.637	0.002	0.009	-0.002
H27	-1.062	0.969	2.335	0.004	-0.001	-0.032
H28	1.303	0.394	3.298	-1.087	0.733	-4.685